Conformers, calculated (isolated molecules, atoms numbered as in the SMILES, hydrogens last, from a machine-learned potential, ±0.1 kcal/mol)

C=C[C@@H](COC)S/C=C/c1ccc(C#N)cc1

conformer  shape                                                                                      ΔE (kcal/mol)
1          C1-C2-C3-C4 126°; C2-C3-C4-O5 61°; C3-C4-O5-C6 179°; C2-C3-S7-C8 68°; C3-S7-C8-C9 154°     0.00
2          C1-C2-C3-C4 124°; C2-C3-C4-O5 -178°; C3-C4-O5-C6 -180°; C2-C3-S7-C8 59°; C3-S7-C8-C9 159°  0.37
3          C1-C2-C3-C4 120°; C2-C3-C4-O5 58°; C3-C4-O5-C6 180°; C2-C3-S7-C8 -53°; C3-S7-C8-C9 150°    0.73
4          C1-C2-C3-C4 119°; C2-C3-C4-O5 58°; C3-C4-O5-C6 -180°; C2-C3-S7-C8 -53°; C3-S7-C8-C9 155°   0.76
5          C1-C2-C3-C4 131°; C2-C3-C4-O5 -52°; C3-C4-O5-C6 -70°; C2-C3-S7-C8 64°; C3-S7-C8-C9 152°    0.81

C=C[C@@H](COC)S/C=C\c1ccc(C#N)cc1

conformer  shape                                                                                      ΔE (kcal/mol)
1          C1-C2-C3-C4 124°; C2-C3-C4-O5 61°; C3-C4-O5-C6 179°; C2-C3-S7-C8 68°; C3-S7-C8-C9 -177°    0.00
2          C1-C2-C3-C4 126°; C2-C3-C4-O5 -64°; C3-C4-O5-C6 179°; C2-C3-S7-C8 64°; C3-S7-C8-C9 166°    0.16
3          C1-C2-C3-C4 -5°; C2-C3-C4-O5 -65°; C3-C4-O5-C6 -178°; C2-C3-S7-C8 -59°; C3-S7-C8-C9 -163°  0.25
4          C1-C2-C3-C4 -6°; C2-C3-C4-O5 -64°; C3-C4-O5-C6 -178°; C2-C3-S7-C8 -60°; C3-S7-C8-C9 -160°  0.25
5          C1-C2-C3-C4 -4°; C2-C3-C4-O5 -68°; C3-C4-O5-C6 -178°; C2-C3-S7-C8 160°; C3-S7-C8-C9 163°   0.97

CCNC[C@@H]1SCC[C@@]23OC[C@@H]2[C@@]13O

conformer  shape                                                                                                                                           ΔE (kcal/mol)
1          C1-C2-N3-C4 -178°; C2-N3-C4-C5 -178°; N3-C4-C5-S6 46°; C12-C13-O14-H31 -70°; hydrogen bond N3-H···O14 2.22 Å; hydrogen bond O14-H···O10 2.17 Å  0.00
2          C1-C2-N3-C4 64°; C2-N3-C4-C5 56°; N3-C4-C5-S6 -180°; C12-C13-O14-H31 -72°; hydrogen bond O14-H···O10 2.18 Å                                     0.02
3          C1-C2-N3-C4 -177°; C2-N3-C4-C5 -66°; N3-C4-C5-S6 -53°; C12-C13-O14-H31 -67°; hydrogen bond O14-H···O10 2.16 Å                                   0.41
4          C1-C2-N3-C4 78°; C2-N3-C4-C5 179°; N3-C4-C5-S6 177°; C12-C13-O14-H31 86°; hydrogen bond O14-H···N3 2.03 Å                                       0.48
5          C1-C2-N3-C4 177°; C2-N3-C4-C5 174°; N3-C4-C5-S6 77°; C12-C13-O14-H31 -155°; hydrogen bond O14-H···N3 2.14 Å                                     0.93